Computed geometry of CN[C@H]1CSC[C@H](NC[C@]23CCC[C@H]2N3)[C@H]1N(C)C, C14H28N4S (gas phase, Å, at the energy minimum)

Rotational constants (GHz): 0.629, 0.176, 0.153

47
CN[C@H]1CSC[C@H](NC[C@]23CCC[C@H]2N3)[C@H]1N(C)C
H -0.427 0.674 -2.982
C -0.663 1.348 -2.159
H -0.749 -0.670 0.385
H 1.809 5.143 0.611
C -0.831 1.714 2.734
H -1.864 1.974 2.505
H -1.048 -6.185 -0.897
H -0.499 -2.784 1.464
C -0.494 -2.928 -0.716
H 1.036 -0.234 2.650
H -1.553 1.850 0.289
C -0.432 -4.850 0.732
C -0.424 3.789 -1.081
C 2.237 4.362 -0.033
C 0.146 3.116 0.168
N -0.720 -0.515 -0.616
H -0.070 4.815 -1.168
H 1.593 0.180 1.026
C -0.038 -1.618 -1.277
H -0.208 3.728 1.017
H 1.932 2.646 0.985
N -0.236 1.034 1.604
H 3.295 4.267 0.200
H -1.454 -4.933 1.092
H -0.298 2.631 3.023
H 0.979 0.724 -0.941
H 2.159 4.689 -1.069
H -0.504 -4.122 -2.608
C -0.042 -3.365 0.661
H 1.057 -1.547 -1.168
H -0.251 -1.589 -2.350
N -1.859 -3.403 -1.017
H 0.210 -5.417 1.404
H -0.829 1.046 3.596
N 1.600 3.064 0.130
C -0.361 -5.359 -0.718
H 0.648 -5.696 -0.967
H -1.511 3.828 -0.995
H 1.043 -3.239 0.726
H -2.239 -2.811 -1.749
H 1.749 1.345 2.355
H -1.750 1.417 -2.084
C -0.465 1.710 0.324
C 1.103 0.570 1.916
C -0.688 -4.139 -1.542
S 0.023 2.952 -2.611
C -0.113 0.787 -0.849